# Bond dissociation enthalpy by substituent, computed (isolated molecules, 298.15 K, ±0.5 kcal/mol)

substituent: molecule; product; bond dissociation enthalpy (kcal/mol)
- amino: COC(=O)c1cccc(S(=O)(=O)NCN)c1; COC(=O)c1c[c]ccc1 + NCN[S](=O)=O; 83.1
- isopropyl: COC(=O)c1cccc(S(=O)(=O)NCC(C)C)c1; COC(=O)c1c[c]ccc1 + CC(C)CN[S](=O)=O; 84.4
- methyl: CCNS(=O)(=O)c1cccc(C(=O)OC)c1; CCN[S](=O)=O + COC(=O)c1c[c]ccc1; 84.5
- vinyl: C=CCNS(=O)(=O)c1cccc(C(=O)OC)c1; C=CCN[S](=O)=O + COC(=O)c1c[c]ccc1; 84.6
- ethyl: CCCNS(=O)(=O)c1cccc(C(=O)OC)c1; CCCN[S](=O)=O + COC(=O)c1c[c]ccc1; 84.9
- methylthio: COC(=O)c1cccc(S(=O)(=O)NCSC)c1; COC(=O)c1c[c]ccc1 + CSCN[S](=O)=O; 85.1
- ethynyl: C#CCNS(=O)(=O)c1cccc(C(=O)OC)c1; C#CCN[S](=O)=O + COC(=O)c1c[c]ccc1; 85.2
- formyl: COC(=O)c1cccc(S(=O)(=O)NCC=O)c1; COC(=O)c1c[c]ccc1 + O=CCN[S](=O)=O; 85.3
- bromo: COC(=O)c1cccc(S(=O)(=O)NCBr)c1; COC(=O)c1c[c]ccc1 + O=[S](=O)NCBr; 85.8
- carbamoyl: COC(=O)c1cccc(S(=O)(=O)NCC(N)=O)c1; COC(=O)c1c[c]ccc1 + NC(=O)CN[S](=O)=O; 86.2
- acetyl: COC(=O)c1cccc(S(=O)(=O)NCC(C)=O)c1; COC(=O)c1c[c]ccc1 + CC(=O)CN[S](=O)=O; 86.3
- nitro: COC(=O)c1cccc(S(=O)(=O)NC[N+](=O)[O-])c1; COC(=O)c1c[c]ccc1 + O=[N+]([O-])CN[S](=O)=O; 86.8

- tert-butyl: CC(C)(C)c1ncccn1; CC(C)(C)c1n[c]ccn1 + [H]; 105.6
- phenyl: c1ccc(-c2ncccn2)cc1; [c]1ccnc(-c2ccccc2)n1 + [H]; 106.0
- benzyl: c1ccc(Cc2ncccn2)cc1; [c]1ccnc(Cc2ccccc2)n1 + [H]; 106.3
- acetyl: CC(=O)c1ncccn1; CC(=O)c1n[c]ccn1 + [H]; 106.4
- methoxy: COc1ncccn1; COc1n[c]ccn1 + [H]; 106.4
- amino: Nc1ncccn1; Nc1n[c]ccn1 + [H]; 106.4
- methoxycarbonyl: COC(=O)c1ncccn1; COC(=O)c1n[c]ccn1 + [H]; 106.7
- acetamido: CC(=O)Nc1ncccn1; CC(=O)Nc1n[c]ccn1 + [H]; 106.9
- hydroxy: Oc1ncccn1; Oc1n[c]ccn1 + [H]; 107.0
- bromo: Brc1ncccn1; Brc1n[c]ccn1 + [H]; 107.5
- acetoxy: CC(=O)Oc1ncccn1; CC(=O)Oc1n[c]ccn1 + [H]; 107.6
- nitro: O=[N+]([O-])c1ncccn1; O=[N+]([O-])c1n[c]ccn1 + [H]; 108.2

- 2-hydroxyethyl: O=CCC(O)CCO; O=[C]CC(O)CCO + [H]; 89.2
- carboxymethyl: O=CCC(O)CC(=O)O; O=[C]CC(O)CC(=O)O + [H]; 89.6
- cyclobutyl: O=CCC(O)C1CCC1; O=[C]CC(O)C1CCC1 + [H]; 89.9
- tert-butyl: CC(C)(C)C(O)CC=O; CC(C)(C)C(O)C[C]=O + [H]; 89.9
- vinyl: C=CC(O)CC=O; C=CC(O)C[C]=O + [H]; 90.0
- 4-fluorophenyl: O=CCC(O)c1ccc(F)cc1; O=[C]CC(O)c1ccc(F)cc1 + [H]; 90.0
- 4-chlorophenyl: O=CCC(O)c1ccc(Cl)cc1; O=[C]CC(O)c1ccc(Cl)cc1 + [H]; 90.1
- 4-(trifluoromethyl)phenyl: O=CCC(O)c1ccc(C(F)(F)F)cc1; O=[C]CC(O)c1ccc(C(F)(F)F)cc1 + [H]; 90.2
- 2-thienyl: O=CCC(O)c1cccs1; O=[C]CC(O)c1cccs1 + [H]; 90.4
- trifluoromethoxy: O=CCC(O)OC(F)(F)F; O=[C]CC(O)OC(F)(F)F + [H]; 90.6
- carbamoyl: NC(=O)C(O)CC=O; NC(=O)C(O)C[C]=O + [H]; 90.7
- methylsulfonyl: CS(=O)(=O)C(O)CC=O; CS(=O)(=O)C(O)C[C]=O + [H]; 91.3